Bonds broken and formed (calculated, isolated molecules, 298.15 K, bond dissociation enthalpies in kcal/mol, ±0.5 kcal/mol):

C=C(C)C=CCS + F (hydrogen fluoride) -> CF (fluoromethane) + C=CC=CCS; broken C-C in C=C(C)C=CCS 91.9, F-H in F (hydrogen fluoride) 136.3; formed C-F in CF (fluoromethane) 110.3, C-H in C=CC=CCS 100.7; ΔH 228.2 - 211.0 = 17.2 kcal/mol

C=C(C)CC=CCCl + O (water) -> C=C(C)CO + C=CCCl; broken C-C in C=C(C)CC=CCCl 89.0, O-H in O (water) 118.6; formed C-O in C=C(C)CO 80.8, C-H in C=CCCl 111.6; ΔH 207.6 - 192.4 = 15.2 kcal/mol

C=CC=CCS + S (hydrogen sulfide) -> C=CC=CS + CS (methanethiol); broken C-C in C=CC=CCS 96.1, S-H in S (hydrogen sulfide) 90.9; formed C-S in C=CC=CS 87.6, C-H in CS (methanethiol) 94.8; ΔH 187.0 - 182.4 = 4.6 kcal/mol

C=CC=CC[N+](=O)[O-] + F (hydrogen fluoride) -> C=CC=CF + C[N+](=O)[O-] (nitromethane); broken C-C in C=CC=CC[N+](=O)[O-] 101.6, F-H in F (hydrogen fluoride) 136.3; formed C-F in C=CC=CF 124.4, C-H in C[N+](=O)[O-] (nitromethane) 101.0; ΔH 237.9 - 225.4 = 12.5 kcal/mol